# Computed electron affinities of radicals (gas phase, 298.15 K, from a machine-learned potential, ±0.5 kcal/mol)

radical,anion,electron affinity (kcal/mol)
CS[CH]S(=O)(=O)NCS,CS[CH-]S(=O)(=O)NCS,56.8
CSCS(=O)(=O)[N]CS,CSCS(=O)(=O)[N-]CS,78.0
CSCS(=O)(=O)NC[S],CSCS(=O)(=O)NC[S-],68.2
N#C[CH]NS(=O)(=O)CN,N#C[CH-]NS(=O)(=O)CN,54.8
N#CC[N]S(=O)(=O)CN,N#CC[N-]S(=O)(=O)CN,85.7
N#CCNS(=O)(=O)[CH]N,N#CCNS(=O)(=O)[CH-]N,47.3